Calculated bond strengths of C#Cc1ccc(F)nn1 (gas phase, 298.15 K, from a machine-learned potential, ±0.5 kcal/mol):

bond	radicals formed	bond dissociation enthalpy (kcal/mol)
C-H	C#Cc1[c]cc(F)nn1 + [H]	112.9
C-H	C#Cc1c[c]c(F)nn1 + [H]	113.3
C-F	C#Cc1cc[c]nn1 + [F]	125.6
C-H	[C]#Cc1ccc(F)nn1 + [H]	134.1
C-C	[C]#C + Fc1cc[c]nn1	134.8